# Tautomeric equilibria, calculated (gas phase, 298.15 K, ±0.7 kcal/mol)

tautomer A: tautomer B | ΔH (A to B) (kcal/mol) | ΔG (A to B) (kcal/mol) | B at equilibrium (%)
C#CC1CSCCC(=C(O)c2ccccc2)C1: C#CC1CSCCC(C(=O)c2ccccc2)C1 | -8.7 | -8.3 | >99